**Geometry and vibrations, computed (isolated molecules, Å, at the energy minimum)**

C[C@H]1C[C@]1(F)[C@H](CN[C@@H]1CCNCN1)[C@]1([P@](C)CO)CCCCO1, C17H33FN3O2P:

Frequencies (harmonic, cm-1): 18, 30, 34, 45, 53, 85, 98, 103, 118, 125, 149, 156, 172, 182, 189, 191, 212, 220, 223, 237, 250, 257, 273, 286, 295, 298, 346, 358, 371, 383, 394, 414, 422, 447, 460, 489, 496, 517, 524, 550, 569, 583, 625, 683, 698, 715, 734, 783, 804, 817, 829, 833, 849, 860, 867, 884, 896, 905, 909, 910, 920, 923, 939, 954, 961, 1002, 1007, 1018, 1033, 1038, 1049, 1051, 1054, 1056, 1070, 1087, 1107, 1113, 1125, 1139, 1151, 1153, 1162, 1177, 1181, 1192, 1202, 1208, 1222, 1228, 1233, 1236, 1247, 1268, 1276, 1305, 1308, 1312, 1321, 1332, 1335, 1344, 1363, 1365, 1369, 1377, 1382, 1384, 1388, 1390, 1407, 1409, 1418, 1421, 1443, 1459, 1473, 1474, 1479, 1484, 1489, 1492, 1495, 1498, 1500, 1503, 1503, 1507, 1514, 1518, 1520, 1538, 2900, 2961, 2995, 3014, 3021, 3026, 3032, 3034, 3038, 3040, 3040, 3049, 3061, 3068, 3078, 3081, 3092, 3094, 3096, 3098, 3102, 3109, 3125, 3128, 3134, 3144, 3144, 3164, 3243, 3490, 3506, 3509, 3839
Zero-point energy: 1324 kJ/mol
Entropy at 298.15 K (vibrations below 60 cm^-1 counted as 60): 707.7 J/(mol K)
Rotational constants (GHz): 0.298, 0.140, 0.133

57
C[C@H]1C[C@]1(F)[C@H](CN[C@@H]1CCNCN1)[C@]1([P@](C)CO)CCCCO1
N -0.6531 -1.5288 0.9009
H 2.7096 1.3680 2.2583
C 1.5232 1.0473 -0.8072
H 4.4819 1.6062 0.6022
H 3.3231 1.8441 -1.6588
H -0.8782 3.9560 -0.7768
C -3.2599 -0.9429 3.6523
C 2.8736 0.8594 -1.5227
C 0.3615 -0.9140 -2.0237
O 1.7611 1.5793 0.5053
H 3.5010 -1.0133 -0.6293
H 2.6008 3.7835 -1.9470
H 2.1924 -0.1638 1.5527
N -3.3571 -2.3417 4.0589
C -2.0008 -0.6404 2.8410
H -1.3216 0.3865 -2.5091
H -3.3132 -0.3129 4.5393
O -1.9778 2.2095 -1.0151
C -0.8526 -1.7506 -2.2510
H 2.7139 0.4292 -2.5079
F 1.4819 -1.4145 -2.6759
C -1.8764 -1.6163 1.6728
H 4.6218 0.0053 1.3281
H -1.1144 -0.7526 3.4723
H -2.6109 -2.5478 4.7129
H -4.0694 -3.0266 2.2597
H -2.6864 2.5616 -0.4732
H -0.0211 0.6533 -4.6583
C -3.2023 -3.2056 2.9113
C 3.8492 0.0183 -0.7042
H -2.7069 -1.4153 0.9720
H -0.4988 2.6790 0.3928
H -1.8246 -3.6188 1.4455
C -0.7138 -0.4045 -2.9302
C -0.4405 -0.2293 0.2720
H -1.3525 0.0495 -0.2565
H -2.0276 0.3872 2.4720
H 1.8740 3.9168 -0.3322
H -4.1430 -0.7193 3.0471
C -0.7704 2.8758 -0.6472
H 4.8125 -0.0151 -1.2136
H 0.1207 -1.7495 1.5191
C 0.7456 -0.3005 -0.6952
C 2.6377 0.8118 1.3250
H 1.1327 4.7202 -1.7394
N -1.9417 -2.9645 2.2110
H -3.2251 -4.2449 3.2325
C 1.6642 3.8324 -1.3973
H -1.4156 -0.3902 -4.9556
H 0.1894 -1.0972 -4.7523
P 0.6055 2.3756 -1.7856
H -1.5558 -1.8743 -1.4428
H 1.4422 -1.0205 -0.2560
C 3.9999 0.6290 0.6836
H -0.2477 0.5615 1.0002
H -0.6853 -2.6243 -2.8656
C -0.4752 -0.3062 -4.4113

C[C@H]1C[C@]1(F)[C@H](CN[C@@H]1CCNCN1)[C@@]1([P@](C)CO)CCCCO1, C17H33FN3O2P:

Frequencies (harmonic, cm-1): 19, 23, 40, 47, 59, 72, 84, 93, 106, 119, 134, 145, 175, 178, 181, 190, 203, 211, 222, 243, 252, 258, 270, 278, 295, 302, 344, 364, 368, 375, 379, 404, 428, 451, 461, 477, 486, 524, 530, 541, 579, 603, 622, 681, 698, 736, 745, 763, 805, 817, 830, 832, 834, 852, 857, 883, 888, 904, 910, 917, 925, 943, 950, 952, 976, 993, 997, 1011, 1035, 1040, 1049, 1051, 1052, 1060, 1068, 1084, 1107, 1114, 1127, 1133, 1140, 1149, 1169, 1173, 1178, 1186, 1196, 1208, 1211, 1227, 1232, 1238, 1264, 1272, 1293, 1303, 1310, 1311, 1317, 1324, 1328, 1344, 1365, 1366, 1371, 1373, 1382, 1391, 1393, 1396, 1405, 1408, 1411, 1427, 1432, 1466, 1469, 1471, 1478, 1480, 1488, 1491, 1495, 1496, 1502, 1504, 1507, 1512, 1515, 1516, 1522, 1527, 2923, 2945, 2959, 3019, 3028, 3031, 3034, 3035, 3039, 3040, 3041, 3044, 3063, 3072, 3082, 3091, 3094, 3098, 3099, 3102, 3102, 3103, 3108, 3125, 3134, 3135, 3152, 3197, 3232, 3504, 3506, 3512, 3815
Zero-point energy: 1323 kJ/mol
Entropy at 298.15 K (vibrations below 60 cm^-1 counted as 60): 715.7 J/(mol K)
Rotational constants (GHz): 0.290, 0.138, 0.123

57
C[C@H]1C[C@]1(F)[C@H](CN[C@@H]1CCNCN1)[C@@]1([P@](C)CO)CCCCO1
C -1.9010 -2.2917 -3.2710
H 3.5403 -1.0349 -0.1904
C 2.4530 -3.5746 -0.0595
H -1.3867 2.8512 0.7105
C -1.0952 -1.0568 -1.1348
C 0.0752 -0.8257 -0.1872
H 2.5064 -0.2959 1.0190
N -1.3161 0.3215 1.4600
H 3.4298 -3.6222 -0.5461
C -0.1437 0.4582 0.6125
C -3.1746 2.4272 3.9844
H 3.6424 1.3574 -0.4470
H -2.4148 0.3952 3.8865
C 3.3135 -0.0423 -2.8556
H -1.5386 4.1044 2.7997
C -2.7581 1.1791 3.2109
H -1.2466 0.9458 -2.0839
H -2.8403 -2.4464 -2.7456
H -2.3565 2.7391 4.6394
P 1.8411 0.5527 -1.9433
H 0.3922 -3.3798 -0.6912
H 1.5447 -2.5103 1.5815
H 3.0114 -0.7458 -3.6262
C -1.0801 -1.2135 -2.6178
C -1.6498 1.4993 2.2220
H -2.1204 0.0450 0.9076
H -2.1245 -2.0207 -4.3022
F -2.0251 -1.8783 -0.5010
H -4.3207 3.3407 2.5785
H 3.7672 0.8301 -3.3258
H 4.0484 -0.5182 -2.2073
C -2.4058 3.7975 2.1972
H -0.7452 1.7820 2.7866
O 3.0304 2.9255 -1.5543
H -4.0330 2.2202 4.6218
H 1.4688 -4.0105 -1.9393
C 2.6981 1.7548 -0.8163
H -3.6112 0.7906 2.6481
N -2.1065 2.6147 1.3838
H 0.7057 0.6484 1.2708
C 2.5596 -1.1002 0.2859
H -1.3584 -3.2373 -3.2796
H -0.1278 -1.0156 -3.0854
C 2.4536 -2.4590 0.9788
H 2.0682 1.9954 0.0436
H 3.2905 -2.5784 1.6677
N -3.4909 3.5599 3.1178
C -1.7428 -0.0088 -1.9852
H 2.2662 -4.5435 0.4061
H -0.0145 -1.6379 0.5359
H -0.2065 1.3003 -0.0936
O 1.5894 -2.0234 -1.7122
H -2.6653 4.6175 1.5304
C 1.3986 -3.3030 -1.1151
H -2.8233 0.0134 -1.9637
C 1.4941 -0.9199 -0.8057
H 2.2351 3.2275 -2.0004